**Bonds broken and formed, calculated (gas phase, 298.15 K, bond dissociation enthalpies in kJ/mol, from a machine-learned potential, ±2 kJ/mol)**

CC(=O)OCNS(=O)(=O)C[N+](=O)[O-] + F -> CF + O=COCNS(=O)(=O)C[N+](=O)[O-]: ΔH 90.5 kJ/mol
  broken: C-C in CC(=O)OCNS(=O)(=O)C[N+](=O)[O-] 400.1, F-H in F 570.3
  formed: C-F in CF 461.5, C-H in O=COCNS(=O)(=O)C[N+](=O)[O-] 418.4

O=C(COC(F)(F)F)OCCl + C -> CCOC(=O)COC(F)(F)F + Cl: ΔH -30.6 kJ/mol
  broken: C-Cl in O=C(COC(F)(F)F)OCCl 343.4, C-H in C 438.0
  formed: C-C in CCOC(=O)COC(F)(F)F 380.9, Cl-H in Cl 431.1

O=Cc1nc([N+](=O)[O-])c[nH]1 + [H][H] -> C=O + O=[N+]([O-])c1c[nH]cn1: ΔH 13.8 kJ/mol
  broken: C-C in O=Cc1nc([N+](=O)[O-])c[nH]1 440.9, H-H in [H][H] 435.4
  formed: C-H in C=O 368.5, C-H in O=[N+]([O-])c1c[nH]cn1 494.0

CC(C)CC(O)CC1CC1 + BrBr -> CC(C)CC(O)CBr + BrC1CC1: ΔH -16.6 kJ/mol
  broken: C-C in CC(C)CC(O)CC1CC1 417.2, Br-Br in BrBr 192.5
  formed: C-Br in CC(C)CC(O)CBr 302.0, C-Br in BrC1CC1 324.3